**Calculated conformers of Cc1ccc(O[C@@H](OCc2cc(Br)ccn2)[N+](=O)[O-])cn1 (gas phase, atoms numbered as in the SMILES, hydrogens last, ±0.4 kJ/mol)**

conformer  shape                                                                                       ΔE (kJ/mol)
1          C4-C5-O6-C7 12°; C5-O6-C7-O8 76°; O6-C7-O8-C9 41°; C7-O8-C9-C10 -88°; O8-C9-C10-C11 -41°    0.00
2          C4-C5-O6-C7 -169°; C5-O6-C7-O8 76°; O6-C7-O8-C9 40°; C7-O8-C9-C10 -91°; O8-C9-C10-C11 -37°  0.44
3          C4-C5-O6-C7 -16°; C5-O6-C7-O8 81°; O6-C7-O8-C9 36°; C7-O8-C9-C10 -93°; O8-C9-C10-C11 113°   0.87
4          C4-C5-O6-C7 167°; C5-O6-C7-O8 82°; O6-C7-O8-C9 35°; C7-O8-C9-C10 -91°; O8-C9-C10-C11 114°   1.49
5          C4-C5-O6-C7 26°; C5-O6-C7-O8 158°; O6-C7-O8-C9 -96°; C7-O8-C9-C10 58°; O8-C9-C10-C11 89°    6.83